## Calculated bond lengths and angles (isolated molecules, atoms numbered as in the SMILES, hydrogens last)

### CC(=O)c1ncccc1CF

bond,length (Å)
C1-C2,1.501
C2=O3,1.217
C2-C4,1.498
C4:N5,1.339
N5:C6,1.330
C6:C7,1.389
C7:C8,1.386
C8:C9,1.392
C9-C10,1.505
C10-F11,1.390
C9:C4,1.404

angle,value (degrees)
C1-C2-O3,122.1
C1-C2-C4,117.8
O3-C2-C4,120.1
C2-C4-N5,115.1
C2-C4-C9,121.5
N5-C4-C9,123.4
C4-N5-C6,118.4
N5-C6-C7,122.8
C6-C7-C8,118.8
C7-C8-C9,119.6
C8-C9-C10,119.6
C8-C9-C4,117.1
C10-C9-C4,123.3
C9-C10-F11,109.3

### O=C(OO)[C@H]1CCCO1

bond,length (Å)
O1=C2,1.206
C2-O3,1.344
O3-O4,1.439
C2-C5,1.517
C5-C6,1.529
C6-C7,1.528
C7-C8,1.529
C8-O9,1.439
O9-C5,1.403

angle,value (degrees)
O1-C2-O3,122.7
O1-C2-C5,126.7
O3-C2-C5,110.6
C2-O3-O4,110.5
C2-C5-C6,109.7
C2-C5-O9,110.2
C6-C5-O9,105.7
C5-C6-C7,101.4
C6-C7-C8,103.0
C7-C8-O9,106.9
C8-O9-C5,109.8

### C=CCC/N=C(/CP(C)C)OC

bond,length (Å)
C1=C2,1.332
C2-C3,1.496
C3-C4,1.531
C4-N5,1.454
N5=C6,1.268
C6-C7,1.498
C7-P8,1.861
P8-C9,1.837
P8-C10,1.832
C6-O11,1.363
O11-C12,1.422

angle,value (degrees)
C1-C2-C3,124.7
C2-C3-C4,112.8
C3-C4-N5,110.6
C4-N5-C6,118.9
N5-C6-C7,119.7
N5-C6-O11,121.1
C7-C6-O11,119.1
C6-C7-P8,111.7
C7-P8-C9,97.6
C7-P8-C10,98.5
C9-P8-C10,99.6
C6-O11-C12,119.8

### O=C(O)c1ccnc(-c2ccccc2)n1

bond,length (Å)
O1=C2,1.199
C2-O3,1.333
C2-C4,1.507
C4:C5,1.383
C5:C6,1.388
C6:N7,1.331
N7:C8,1.339
C8-C9,1.478
C9:C10,1.396
C10:C11,1.388
C11:C12,1.391
C12:C13,1.391
C13:C14,1.388
C8:N15,1.340
N15:C4,1.332
C14:C9,1.397

angle,value (degrees)
O1-C2-O3,123.6
O1-C2-C4,122.7
O3-C2-C4,113.8
C2-C4-C5,120.9
C2-C4-N15,116.1
C5-C4-N15,123.0
C4-C5-C6,115.4
C5-C6-N7,122.8
C6-N7-C8,117.3
N7-C8-C9,117.7
N7-C8-N15,124.3
C9-C8-N15,118.0
C8-C9-C10,120.7
C8-C9-C14,119.9

### CC(C)[C@@H]1CC[C@H](C#N)CC1

bond,length (Å)
C1-C2,1.527
C2-C3,1.527
C2-C4,1.536
C4-C5,1.531
C5-C6,1.524
C6-C7,1.532
C7-C8,1.468
C8#N9,1.157
C7-C10,1.532
C10-C11,1.524
C11-C4,1.531

angle,value (degrees)
C1-C2-C3,109.1
C1-C2-C4,111.9
C3-C2-C4,111.9
C2-C4-C5,112.0
C2-C4-C11,112.0
C5-C4-C11,109.5
C4-C5-C6,112.5
C5-C6-C7,111.8
C6-C7-C8,110.3
C6-C7-C10,109.8
C8-C7-C10,110.4
C7-C8-N9,178.8
C7-C10-C11,111.8
C10-C11-C4,112.5

### C[S@](=O)CO/C=C/c1ccc([N+](=O)[O-])cc1

bond,length (Å)
C1-S2,1.792
S2=O3,1.485
S2-C4,1.828
C4-O5,1.399
O5-C6,1.368
C6=C7,1.335
C7-C8,1.462
C8:C9,1.402
C9:C10,1.385
C10:C11,1.388
C11-N12,1.464
N12=O13,1.223
N12-O14,1.223
C11:C15,1.385
C15:C16,1.386
C16:C8,1.400

angle,value (degrees)
C1-S2-O3,106.8
C1-S2-C4,96.4
O3-S2-C4,106.6
S2-C4-O5,114.6
C4-O5-C6,115.3
O5-C6-C7,120.2
C6-C7-C8,123.4
C7-C8-C9,122.3
C7-C8-C16,119.2
C9-C8-C16,118.5
C8-C9-C10,120.9
C9-C10-C11,118.8
C10-C11-N12,119.0
C10-C11-C15,122.0